# Deprotonation enthalpies (calculated, gas phase, 298.15 K, ±2 kJ/mol)

## CSc1cc2cccc(C)c2[nH]1

ion formed,atom,deprotonation enthalpy (kJ/mol)
CSc1cc2cccc(C)c2[n-]1,N,1438

## C#Cn1nc(SC)c(C=Cn2cccn2)c1B(O)O

ion formed,atom,deprotonation enthalpy (kJ/mol)
C#Cn1nc(SC)c(C=Cn2cccn2)c1B([O-])O,O,1439
[C-]#Cn1nc(SC)c(C=Cn2cccn2)c1B(O)O,C,1464

## ON=CC1CCCC1

ion formed,atom,deprotonation enthalpy (kJ/mol)
[O-]N=CC1CCCC1,O,1522